Bond dissociation enthalpy by substituent (calculated, gas phase, 298.15 K, from a machine-learned potential, ±0.5 kcal/mol)

substituent: molecule, product, bond dissociation enthalpy (kcal/mol)
H: COCCC=O, [CH2]COC + [CH]=O, 84.1
dimethylamino: COCCC(=O)N(C)C, [CH2]COC + CN(C)[C]=O, 85.9
trifluoromethyl: COCCC(=O)C(F)(F)F, [CH2]COC + O=[C]C(F)(F)F, 89.0
hydroxy: COCCC(=O)O, [CH2]COC + O=[C]O, 93.5
fluoro: COCCC(=O)F, [CH2]COC + O=[C]F, 97.2